## Bonds broken and formed, calculated (gas phase, 298.15 K, bond dissociation enthalpies in kJ/mol, machine-learned potential, ±2 kJ/mol)

C=CC=CC(=O)C#CC + chloromethane (CCl) → C=CC=CC(C)=O + CC#CCl; broken C-C in C=CC=CC(=O)C#CC 487, C-Cl in chloromethane (CCl) 350; formed C-C in C=CC=CC(C)=O 352, C-Cl in CC#CCl 459; ΔH 837 - 811 = 26 kJ/mol

O=C(O)c1nc[nH]n1 + ammonia (N) → NC(=O)c1nc[nH]n1 + water (O); broken C-O in O=C(O)c1nc[nH]n1 458, N-H in ammonia (N) 449; formed C-N in NC(=O)c1nc[nH]n1 429, O-H in water (O) 496; ΔH 907 - 925 = -18 kJ/mol

C=CCOC=C[N+](=O)[O-] + hydrogen peroxide (OO) → water (O) + C=CCOC(O)=C[N+](=O)[O-]; broken H-C in C=CCOC=C[N+](=O)[O-] 466, O-O in hydrogen peroxide (OO) 210; formed H-O in water (O) 496, C-O in C=CCOC(O)=C[N+](=O)[O-] 517; ΔH 676 - 1013 = -337 kJ/mol